Reaction enthalpies from bond strengths, calculated (gas phase, 298.15 K, bond dissociation enthalpies in kcal/mol, ±0.5 kcal/mol)

Cc1sccc1F + Cl -> Fc1ccsc1CCl + [H][H]
Broken: C-H in Cc1sccc1F 87.2, Cl-H in Cl 103.0
Formed: C-Cl in Fc1ccsc1CCl 68.0, H-H in [H][H] 104.1
ΔH = 190.2 - 172.1 = 18.1 kcal/mol